**Conformers of N=C(CB(O)O)OCC1CC1 (computed, gas phase, atoms numbered as in the SMILES, hydrogens last, machine-learned potential, ±0.004 eV)**

conformer	shape	ΔE (eV)
1	N1-C2-C3-B4 -122°; C2-C3-B4-O5 -34°; C3-B4-O5-H15 1°; C3-B4-O6-H16 178°; N1-C2-O7-C8 1°	0.000
2	N1-C2-C3-B4 123°; C2-C3-B4-O5 -150°; C3-B4-O5-H15 -177°; C3-B4-O6-H16 -1°; N1-C2-O7-C8 3°	0.085
3	N1-C2-C3-B4 114°; C2-C3-B4-O5 -149°; C3-B4-O5-H15 4°; C3-B4-O6-H16 0°; N1-C2-O7-C8 -5°	0.257
4	N1-C2-C3-B4 -114°; C2-C3-B4-O5 33°; C3-B4-O5-H15 180°; C3-B4-O6-H16 -177°; N1-C2-O7-C8 1°	0.299